Calculated conformers (isolated molecules, atoms numbered as in the SMILES, hydrogens last, from a machine-learned potential, ±0.1 kcal/mol)

**CC(=O)c1ccc([Si](C)(C)C[C@@H](C)c2ccccc2)cc1C(C)=O**

conformer,shape,relative energy (kcal/mol)
1,C1-C2-C4-C5 -103°; C6-C7-Si8-C9 -50°; C7-Si8-C11-C12 77°; Si8-C11-C12-C13 179°; C11-C12-C14-C15 127°,0.00
2,C1-C2-C4-C5 97°; C6-C7-Si8-C9 -5°; C7-Si8-C11-C12 56°; Si8-C11-C12-C13 159°; C11-C12-C14-C15 116°,0.70
3,C1-C2-C4-C5 -94°; C6-C7-Si8-C9 133°; C7-Si8-C11-C12 76°; Si8-C11-C12-C13 179°; C11-C12-C14-C15 125°,0.83
4,C1-C2-C4-C5 -4°; C6-C7-Si8-C9 55°; C7-Si8-C11-C12 -42°; Si8-C11-C12-C13 179°; C11-C12-C14-C15 115°,0.84
5,C1-C2-C4-C5 8°; C6-C7-Si8-C9 -3°; C7-Si8-C11-C12 -167°; Si8-C11-C12-C13 177°; C11-C12-C14-C15 118°,3.13

**CC(=O)c1ccc2[nH]nnc2c1C[C@@H](c1nccs1)[Si](C)(C)C**

conformer,shape,relative energy (kcal/mol)
1,C1-C2-C4-C5 145°; C11-C12-C13-C14 74°; C12-C13-C14-C15 61°; C13-C14-C15-N16 53°; C13-C14-Si20-C21 69°,0.00
2,C1-C2-C4-C5 -40°; C11-C12-C13-C14 66°; C12-C13-C14-C15 55°; C13-C14-C15-N16 46°; C13-C14-Si20-C21 -178°,0.18
3,C1-C2-C4-C5 28°; C11-C12-C13-C14 -115°; C12-C13-C14-C15 48°; C13-C14-C15-N16 -125°; C13-C14-Si20-C21 -61°,1.61
4,C1-C2-C4-C5 3°; C11-C12-C13-C14 107°; C12-C13-C14-C15 168°; C13-C14-C15-N16 62°; C13-C14-Si20-C21 71°,2.14

**CC(=O)c1ccc2c(CCO)nn([Si](C)(C)CB(O)O)c2c1C**

conformer,shape,relative energy (kcal/mol)
1,C1-C2-C4-C5 24°; C7-C8-C9-C10 160°; C8-C9-C10-O11 64°; C9-C10-O11-H33 -59°; N12-N13-Si14-C15 4°; hydrogen bond O11-H···N12 2.04 Å,0.00
2,C1-C2-C4-C5 21°; C7-C8-C9-C10 163°; C8-C9-C10-O11 64°; C9-C10-O11-H33 -61°; N12-N13-Si14-C15 7°; hydrogen bond O11-H···N12 2.06 Å,2.92
3,C1-C2-C4-C5 26°; C7-C8-C9-C10 -76°; C8-C9-C10-O11 -178°; C9-C10-O11-H33 -64°; N12-N13-Si14-C15 13°,3.02
4,C1-C2-C4-C5 -23°; C7-C8-C9-C10 -78°; C8-C9-C10-O11 175°; C9-C10-O11-H33 65°; N12-N13-Si14-C15 -130°,5.41
5,C1-C2-C4-C5 -24°; C7-C8-C9-C10 78°; C8-C9-C10-O11 180°; C9-C10-O11-H33 64°; N12-N13-Si14-C15 -11°,6.39

**CC(=O)c1ccc2c(NO)c(C(F)F)cc(NN)c2n1**

conformer,shape,relative energy (kcal/mol)
1,C1-C2-C4-C5 179°; C7-C8-N9-O10 -74°; C8-N9-O10-H27 -104°; C8-C11-C12-F13 171°; C15-C16-N17-N18 20°,0.00
2,C1-C2-C4-C5 -179°; C7-C8-N9-O10 106°; C8-N9-O10-H27 -121°; C8-C11-C12-F13 -67°; C15-C16-N17-N18 20°,1.24
3,C1-C2-C4-C5 180°; C7-C8-N9-O10 75°; C8-N9-O10-H27 -135°; C8-C11-C12-F13 -60°; C15-C16-N17-N18 22°,1.57
4,C1-C2-C4-C5 -179°; C7-C8-N9-O10 76°; C8-N9-O10-H27 -134°; C8-C11-C12-F13 58°; C15-C16-N17-N18 -21°,1.61
5,C1-C2-C4-C5 180°; C7-C8-N9-O10 -130°; C8-N9-O10-H27 -111°; C8-C11-C12-F13 33°; C15-C16-N17-N18 22°,4.74

**CC(=O)c1ccc2c(S[C@@H]3CCOC3)cc(CO)nc2c1**

conformer,shape,relative energy (kcal/mol)
1,C1-C2-C4-C5 179°; C7-C8-S9-C10 71°; C8-S9-C10-C11 176°; C15-C16-C17-O18 179°; C16-C17-O18-H37 1°; hydrogen bond O18-H···N19 1.99 Å,0.00
2,C1-C2-C4-C5 1°; C7-C8-S9-C10 176°; C8-S9-C10-C11 -74°; C15-C16-C17-O18 177°; C16-C17-O18-H37 4°; hydrogen bond O18-H···N19 1.99 Å,0.03
3,C1-C2-C4-C5 -179°; C7-C8-S9-C10 -70°; C8-S9-C10-C11 -64°; C15-C16-C17-O18 -177°; C16-C17-O18-H37 -2°; hydrogen bond O18-H···N19 1.99 Å,0.62
4,C1-C2-C4-C5 -179°; C7-C8-S9-C10 -99°; C8-S9-C10-C11 42°; C15-C16-C17-O18 -179°; C16-C17-O18-H37 0°; hydrogen bond O18-H···N19 2.00 Å,0.95
5,C1-C2-C4-C5 179°; C7-C8-S9-C10 106°; C8-S9-C10-C11 -66°; C15-C16-C17-O18 179°; C16-C17-O18-H37 1°; hydrogen bond O18-H···N19 1.99 Å,1.33

**CC(=O)c1ccc2c(c1)CCO[C@@H]2C[C@@H]1CC[C@@H](F)C1**

conformer,shape,relative energy (kcal/mol)
1,C1-C2-C4-C5 -1°; O12-C13-C14-C15 -73°; C13-C14-C15-C16 -179°,0.00
2,C1-C2-C4-C5 -180°; O12-C13-C14-C15 57°; C13-C14-C15-C16 -179°,0.09
3,C1-C2-C4-C5 179°; O12-C13-C14-C15 -56°; C13-C14-C15-C16 -70°,0.35
4,C1-C2-C4-C5 -1°; O12-C13-C14-C15 -58°; C13-C14-C15-C16 -71°,0.36
5,C1-C2-C4-C5 0°; O12-C13-C14-C15 64°; C13-C14-C15-C16 -73°,0.65